Bonds broken and formed, computed (gas phase, 298.15 K, bond dissociation enthalpies in kJ/mol, from a machine-learned potential, ±1.9 kJ/mol)

NC(=O)CC=C=O + Cl → O=C=CCCl + NC=O; broken C-C in NC(=O)CC=C=O 312.7, Cl-H in Cl 431.1; formed C-Cl in O=C=CCCl 303.6, C-H in NC=O 392.6; ΔH 743.8 - 696.2 = 47.6 kJ/mol